# Conformers (calculated, gas phase, atoms numbered as in the SMILES, hydrogens last, machine-learned potential, ±0.4 kJ/mol)

## C[C@H](c1ccc(C#N)cc1)[C@H](Cl)[C@]1(C)CCC[C@H]1F

| conformer | shape | energy above the lowest (kJ/mol) |
| --- | --- | --- |
| 1 | C1-C2-C3-C4 148°; C1-C2-C11-Cl12 65°; C2-C11-C13-C14 -47° | 0.0 |
| 2 | C1-C2-C3-C4 117°; C1-C2-C11-Cl12 -51°; C2-C11-C13-C14 50° | 6.0 |
| 3 | C1-C2-C3-C4 -69°; C1-C2-C11-Cl12 28°; C2-C11-C13-C14 63° | 8.8 |
| 4 | C1-C2-C3-C4 -64°; C1-C2-C11-Cl12 -50°; C2-C11-C13-C14 -67° | 9.1 |

## C[C@H](c1ccc(C#N)cc1)[C@H](Cl)[C@@]1(C)CCC[C@H]1F

| conformer | shape | energy above the lowest (kJ/mol) |
| --- | --- | --- |
| 1 | C1-C2-C3-C4 -63°; C1-C2-C11-Cl12 -59°; C2-C11-C13-C14 47° | 0.0 |
| 2 | C1-C2-C3-C4 -29°; C1-C2-C11-Cl12 52°; C2-C11-C13-C14 66° | 5.5 |
| 3 | C1-C2-C3-C4 -36°; C1-C2-C11-Cl12 50°; C2-C11-C13-C14 65° | 5.7 |
| 4 | C1-C2-C3-C4 -25°; C1-C2-C11-Cl12 -150°; C2-C11-C13-C14 65° | 14.9 |

## C[C@H](c1ccc(C#N)nc1)c1ccc2onnc2c1CCO

| conformer | shape | energy above the lowest (kJ/mol) |
| --- | --- | --- |
| 1 | C1-C2-C3-C4 -85°; C1-C2-C11-C12 20°; C18-C19-C20-C21 -82°; C19-C20-C21-O22 -66°; C20-C21-O22-H36 174° | 0.0 |
| 2 | C1-C2-C3-C4 88°; C1-C2-C11-C12 18°; C18-C19-C20-C21 -82°; C19-C20-C21-O22 -67°; C20-C21-O22-H36 172° | 1.9 |
| 3 | C1-C2-C3-C4 -12°; C1-C2-C11-C12 64°; C18-C19-C20-C21 -85°; C19-C20-C21-O22 -66°; C20-C21-O22-H36 178° | 2.8 |
| 4 | C1-C2-C3-C4 -81°; C1-C2-C11-C12 20°; C18-C19-C20-C21 66°; C19-C20-C21-O22 61°; C20-C21-O22-H36 74° | 5.8 |

## C[C@H](c1ccc(C(C)(C)C)cc1)[C@]12CCC[C@H]1CC2

| conformer | shape | energy above the lowest (kJ/mol) |
| --- | --- | --- |
| 1 | C1-C2-C3-C4 143°; C5-C6-C7-C8 59°; C1-C2-C13-C14 -60° | 0.0 |
| 2 | C1-C2-C3-C4 -52°; C5-C6-C7-C8 -124°; C1-C2-C13-C14 59° | 0.8 |
| 3 | C1-C2-C3-C4 -58°; C5-C6-C7-C8 -59°; C1-C2-C13-C14 174° | 3.1 |

## C[C@H](c1ccc(C(C)(C)C)cc1)[C@@]12CCC[C@H]1CC2

| conformer | shape | energy above the lowest (kJ/mol) |
| --- | --- | --- |
| 1 | C1-C2-C3-C4 131°; C5-C6-C7-C8 -117°; C1-C2-C13-C14 71° | 0.0 |
| 2 | C1-C2-C3-C4 129°; C5-C6-C7-C8 -60°; C1-C2-C13-C14 -160° | 0.9 |
| 3 | C1-C2-C3-C4 -112°; C5-C6-C7-C8 -119°; C1-C2-C13-C14 -162° | 1.1 |
| 4 | C1-C2-C3-C4 128°; C5-C6-C7-C8 -60°; C1-C2-C13-C14 -34° | 15.8 |

## C[C@H](c1ccc(C(C)(C)C)cc1)[C@@]12CCC[C@@H]1CC2

| conformer | shape | energy above the lowest (kJ/mol) |
| --- | --- | --- |
| 1 | C1-C2-C3-C4 -37°; C5-C6-C7-C8 -1°; C1-C2-C13-C14 63° | 0.0 |
| 2 | C1-C2-C3-C4 143°; C5-C6-C7-C8 1°; C1-C2-C13-C14 61° | 0.0 |
| 3 | C1-C2-C3-C4 -38°; C5-C6-C7-C8 -59°; C1-C2-C13-C14 62° | 0.1 |
| 4 | C1-C2-C3-C4 128°; C5-C6-C7-C8 1°; C1-C2-C13-C14 -178° | 2.6 |
| 5 | C1-C2-C3-C4 131°; C5-C6-C7-C8 0°; C1-C2-C13-C14 -65° | 5.4 |